Electron affinities of radicals (calculated, gas phase, 298.15 K, machine-learned potential, ±2 kJ/mol)

radical	anion	electron affinity (kJ/mol)
[O]C(=O)c1noc(S)n1	O=C([O-])c1noc(S)n1	392.5
O=C(O)c1noc([S])n1	O=C(O)c1noc([S-])n1	389.3
[O]C(O)CCCl	[O-]C(O)CCCl	264.0
C1CC2OC[N]CC2O1	C1CC2OC[N-]CC2O1	121.8